Isomers (computed, isolated molecules, 298.15 K):

C8H13NOS (±0.5 kcal/mol)

{"isomer": "C#CCC/N=C(\\CSC)OC", "delta_h_relative_to_the_lowest_isomer_listed_kcal_per_mol": 10.6}
{"isomer": "CC#CCC(=O)SCN(C)C", "delta_h_relative_to_the_lowest_isomer_listed_kcal_per_mol": 0.0}

C13H14N2 (±0.2 kcal/mol)

{"isomer": "N#C[C@@H]1C=CCC[C@H]1c1ccc(N)cc1", "delta_h_relative_to_the_lowest_isomer_listed_kcal_per_mol": 0.0}
{"isomer": "N#C[C@@H]1C=CCC[C@@H]1c1ccc(N)cc1", "delta_h_relative_to_the_lowest_isomer_listed_kcal_per_mol": 0.4}

C11H16N4 (±0.2 kcal/mol)

{"isomer": "C(=N/[C@@]12CCCC[C@H]1CN2)/c1cc[nH]n1", "delta_h_relative_to_the_lowest_isomer_listed_kcal_per_mol": 15.3}
{"isomer": "C(=N\\[C@@]12CCCC[C@H]1CN2)/c1cc[nH]n1", "delta_h_relative_to_the_lowest_isomer_listed_kcal_per_mol": 12.8}
{"isomer": "C(=N\\[C@@]12CCCC[C@@H]1CN2)/c1cc[nH]n1", "delta_h_relative_to_the_lowest_isomer_listed_kcal_per_mol": 0.0}
{"isomer": "C(=N/[C@@]12CCCC[C@@H]1CN2)/c1cc[nH]n1", "delta_h_relative_to_the_lowest_isomer_listed_kcal_per_mol": 7.0}

C6H10O3Si (±0.2 kcal/mol)

{"isomer": "CC(=O)O/C=C\\C(=O)C[SiH3]", "delta_h_relative_to_the_lowest_isomer_listed_kcal_per_mol": 1.0}
{"isomer": "CC(=O)O/C=C/C(=O)C[SiH3]", "delta_h_relative_to_the_lowest_isomer_listed_kcal_per_mol": 0.0}

C9H13N3O (±0.6 kcal/mol)

{"isomer": "CC(C)(C)c1cnc(C(N)=O)nc1", "delta_h_relative_to_the_lowest_isomer_listed_kcal_per_mol": 0.0}
{"isomer": "NC(N)C(=O)NCc1ccccc1", "delta_h_relative_to_the_lowest_isomer_listed_kcal_per_mol": 1.6}

C7H9NO5 (±0.2 kcal/mol)

{"isomer": "C=C[C@@H](O/C=C/C(=O)OC)[N+](=O)[O-]", "delta_h_relative_to_the_lowest_isomer_listed_kcal_per_mol": 0.0}
{"isomer": "C=C[C@@H](O/C=C\\C(=O)OC)[N+](=O)[O-]", "delta_h_relative_to_the_lowest_isomer_listed_kcal_per_mol": 4.4}